Bond strengths (computed, gas phase, 298.15 K, from a machine-learned potential, ±0.6 kcal/mol)

COC(=O)C(CCC(C)=O)OC(C)=O

bond: radicals formed, bond dissociation enthalpy (kcal/mol)
- C-O: COC(=O)[CH]CCC(C)=O + CC([O])=O, 83.6
- C-C: [CH2]CC(OC(C)=O)C(=O)OC + C[C]=O (acetyl radical), 86.0
- C-C: COC(=O)[CH]OC(C)=O + [CH2]CC(C)=O, 86.6
- C-C: COC(=O)C(CC[C]=O)OC(C)=O + [CH3] (methyl radical), 86.9
- C-C: [CH2]C(OC(C)=O)C(=O)OC + [CH2]C(C)=O, 87.7
- C-O: [CH3] (methyl radical) + CC(=O)CCC(OC(C)=O)C([O])=O, 91.0
- C-C: CO[C]=O + CC(=O)CC[CH]OC(C)=O, 92.9
- C-H: COC(=O)C(C[CH]C(C)=O)OC(C)=O + [H] (hydrogen atom), 93.2
- C-C: COC(=O)C(CCC(C)=O)O[C]=O + [CH3] (methyl radical), 95.6
- C-H: COC(=O)[C](CCC(C)=O)OC(C)=O + [H] (hydrogen atom), 95.7
- C-H: [CH2]C(=O)CCC(OC(C)=O)C(=O)OC + [H] (hydrogen atom), 98.2
- C-H: [CH2]C(=O)OC(CCC(C)=O)C(=O)OC + [H] (hydrogen atom), 98.7
- C-H: [CH2]OC(=O)C(CCC(C)=O)OC(C)=O + [H] (hydrogen atom), 100.7
- C-H: COC(=O)C([CH]CC(C)=O)OC(C)=O + [H] (hydrogen atom), 101.1
- C-O: COC(=O)C([O])CCC(C)=O + C[C]=O (acetyl radical), 102.4
- C-O: C[O] (methoxy radical) + CC(=O)CCC([C]=O)OC(C)=O, 102.6

COC(=O)CC(CC(C)=O)OC(C)=O

- C-C: COC(=O)C[CH]OC(C)=O + [CH2]C(C)=O, 84.9
- C-C: [CH2]C(CC(=O)OC)OC(C)=O + C[C]=O (acetyl radical), 84.9
- C-C: COC(=O)CC(C[C]=O)OC(C)=O + [CH3] (methyl radical), 85.4
- C-C: [CH2]C(=O)OC + CC(=O)C[CH]OC(C)=O, 86.6
- C-O: [CH3] (methyl radical) + CC(=O)CC(CC([O])=O)OC(C)=O, 88.0
- C-O: COC(=O)C[CH]CC(C)=O + CC([O])=O, 89.4
- C-H: COC(=O)CC([CH]C(C)=O)OC(C)=O + [H] (hydrogen atom), 93.7
- C-C: COC(=O)CC(CC(C)=O)O[C]=O + [CH3] (methyl radical), 94.5
- C-C: CO[C]=O + [CH2]C(CC(C)=O)OC(C)=O, 95.0
- C-H: COC(=O)[CH]C(CC(C)=O)OC(C)=O + [H] (hydrogen atom), 96.2
- C-H: [CH2]C(=O)CC(CC(=O)OC)OC(C)=O + [H] (hydrogen atom), 96.8
- C-H: [CH2]C(=O)OC(CC(C)=O)CC(=O)OC + [H] (hydrogen atom), 98.8
- C-O: COC(=O)CC([O])CC(C)=O + C[C]=O (acetyl radical), 99.5
- C-H: [CH2]OC(=O)CC(CC(C)=O)OC(C)=O + [H] (hydrogen atom), 99.5
- C-H: COC(=O)C[C](CC(C)=O)OC(C)=O + [H] (hydrogen atom), 100.6
- C-O: C[O] (methoxy radical) + CC(=O)CC(C[C]=O)OC(C)=O, 101.0

COC(=O)CC(OC(C)=O)c1ccc(F)cc1

- C-C: [CH2]C(=O)OC + CC(=O)O[CH]c1ccc(F)cc1, 73.9
- C-O: COC(=O)C[CH]c1ccc(F)cc1 + CC([O])=O, 77.8
- C-O: [CH3] (methyl radical) + CC(=O)OC(CC([O])=O)c1ccc(F)cc1, 88.3
- C-H: COC(=O)C[C](OC(C)=O)c1ccc(F)cc1 + [H] (hydrogen atom), 89.8
- C-C: COC(=O)CC(O[C]=O)c1ccc(F)cc1 + [CH3] (methyl radical), 94.3
- C-C: CO[C]=O + [CH2]C(OC(C)=O)c1ccc(F)cc1, 94.5
- C-H: COC(=O)[CH]C(OC(C)=O)c1ccc(F)cc1 + [H] (hydrogen atom), 97.4
- C-H: [CH2]C(=O)OC(CC(=O)OC)c1ccc(F)cc1 + [H] (hydrogen atom), 98.8
- C-H: [CH2]OC(=O)CC(OC(C)=O)c1ccc(F)cc1 + [H] (hydrogen atom), 99.6
- C-O: C[O] (methoxy radical) + CC(=O)OC(C[C]=O)c1ccc(F)cc1, 100.9
- C-O: COC(=O)CC([O])c1ccc(F)cc1 + C[C]=O (acetyl radical), 100.9
- C-C: COC(=O)C[CH]OC(C)=O + Fc1cc[c]cc1, 103.1
- C-H: COC(=O)CC(OC(C)=O)c1[c]cc(F)cc1 + [H] (hydrogen atom), 113.2
- C-H: COC(=O)CC(OC(C)=O)c1c[c]c(F)cc1 + [H] (hydrogen atom), 115.3
- C-F: COC(=O)CC(OC(C)=O)c1cc[c]cc1 + [F] (fluorine atom), 126.6

COC(COC(F)(F)F)OC(C)=O

- C-O: [CH3] (methyl radical) + CC(=O)OC([O])COC(F)(F)F, 86.1
- C-O: CO[CH]COC(F)(F)F + CC([O])=O, 88.9
- C-O: C[O] (methoxy radical) + CC(=O)O[CH]COC(F)(F)F, 89.9
- C-C: CO[CH]OC(C)=O + [CH2]OC(F)(F)F, 90.7
- C-C: COC(COC(F)(F)F)O[C]=O + [CH3] (methyl radical), 94.9
- C-H: [CH2]OC(COC(F)(F)F)OC(C)=O + [H] (hydrogen atom), 98.1
- C-H: [CH2]C(=O)OC(COC(F)(F)F)OC + [H] (hydrogen atom), 98.7
- C-H: CO[C](COC(F)(F)F)OC(C)=O + [H] (hydrogen atom), 98.9
- C-O: [CH2]C(OC)OC(C)=O + [O]C(F)(F)F, 99.0
- C-O: COC([O])COC(F)(F)F + C[C]=O (acetyl radical), 99.3
- C-H: COC([CH]OC(F)(F)F)OC(C)=O + [H] (hydrogen atom), 101.1
- C-O: COC(C[O])OC(C)=O + F[C](F)F, 104.3
- C-F: COC(CO[C](F)F)OC(C)=O + [F] (fluorine atom), 128.3